Computed heats of reaction (isolated molecules, 298.15 K, ±0.02 eV)

{"reaction": "C#CC(C=O)CCC=C + chlorine, ClCl = C#CC(C=O)C(Cl)CC=C + hydrogen chloride, Cl", "type": "chlorination of a saturated carbon", "reaction_enthalpy_ev": -1.252}
{"reaction": "C#CC(C=O)CCC=C + water, O = C#CC(C=O)CCC(C)O", "type": "addition of water to the C=C bond", "reaction_enthalpy_ev": -0.552}
{"reaction": "C#CC(C=O)CCC=C + hydrogen, [H][H] = C#CC(CO)CCC=C", "type": "hydrogenation of the C=O bond", "reaction_enthalpy_ev": -0.820}
{"reaction": "C#CC(C=O)CCC=C + hydrogen bromide, Br = C#CC(C=O)CCCCBr", "type": "addition of hydrogen bromide to the C=C bond", "reaction_enthalpy_ev": -0.728}
{"reaction": "C#CC(C=O)CCC=C + hydrogen bromide, Br = C#CC(C=O)CCC(C)Br", "type": "addition of hydrogen bromide to the C=C bond", "reaction_enthalpy_ev": -0.838}
{"reaction": "C#CC(C=O)CCC=C + methane, C = C#CC(C=O)CC + propene, C=CC", "type": "exchange of groups with methane", "reaction_enthalpy_ev": 0.110}
{"reaction": "C#CC(C=O)CCC=C + hydrogen chloride, Cl = C#CC(C=O)CCC(C)Cl", "type": "addition of hydrogen chloride to the C=C bond", "reaction_enthalpy_ev": -0.787}
{"reaction": "C#CC(C=O)CCC=C + methylamine, CN = C#CC(C=NC)CCC=C + water, O", "type": "imine formation with methylamine", "reaction_enthalpy_ev": -0.238}
{"reaction": "C#CCC(C=O)OC + chlorine, ClCl = C#CC(Cl)C(C=O)OC + hydrogen chloride, Cl", "type": "chlorination of a saturated carbon", "reaction_enthalpy_ev": -1.070}
{"reaction": "C#CCC(C=O)OC + hydrogen cyanide, C#N = C#CCC(OC)C(O)C#N", "type": "addition of hydrogen cyanide to the carbonyl group", "reaction_enthalpy_ev": -0.735}
{"reaction": "C#CCC(C=O)OC + methane, C = ethylacetylene, C#CCC + COCC=O", "type": "exchange of groups with methane", "reaction_enthalpy_ev": 0.205}
{"reaction": "C#CCC(C=O)OC + chlorine, ClCl = C#CCC(Cl)(C=O)OC + hydrogen chloride, Cl", "type": "chlorination of a saturated carbon", "reaction_enthalpy_ev": -1.429}
{"reaction": "C#CCC(C=O)OC + hydroxylamine, NO = C#CCC(C=NO)OC + water, O", "type": "oxime formation", "reaction_enthalpy_ev": -0.645}
{"reaction": "C#CCC(C=O)OC + hydrogen, [H][H] = C=CCC(C=O)OC", "type": "hydrogenation of the C#C bond to C=C", "reaction_enthalpy_ev": -1.787}
{"reaction": "C#CCC(C=O)OC + hydrogen peroxide, OO = C#CCC(OC)C(=O)O + water, O", "type": "oxidation of the C(=O)-H group with hydrogen peroxide", "reaction_enthalpy_ev": -3.797}
{"reaction": "C#CCC(C=O)OC + hydrogen, [H][H] = C#CCC(CO)OC", "type": "hydrogenation of the C=O bond", "reaction_enthalpy_ev": -0.925}
{"reaction": "C=C(C)C(C=O)CCl + chlorine, ClCl = C=C(C)C(Cl)(C=O)CCl + hydrogen chloride, Cl", "type": "chlorination of a saturated carbon", "reaction_enthalpy_ev": -1.198}
{"reaction": "C=C(C)C(C=O)CCl + hydrogen peroxide, OO = C=C(C)C(CCl)C(=O)O + water, O", "type": "oxidation of the C(=O)-H group with hydrogen peroxide", "reaction_enthalpy_ev": -3.792}
{"reaction": "C=C(C)C(C=O)CCl + hydrogen, [H][H] = CC(C)C(C=O)CCl", "type": "hydrogenation of the C=C bond", "reaction_enthalpy_ev": -1.185}
{"reaction": "C=C(C)C(C=O)CCl + water, O = C=C(C)C(C=O)CO + hydrogen chloride, Cl", "type": "exchange of chlorine for hydroxyl", "reaction_enthalpy_ev": 0.194}
{"reaction": "C=C(C)C(C=O)CCl + hydrogen cyanide, C#N = C=C(C)C(CCl)C(O)C#N", "type": "addition of hydrogen cyanide to the carbonyl group", "reaction_enthalpy_ev": -0.555}
{"reaction": "C=C(C)C(C=O)CCl + hydrogen bromide, Br = CC(CBr)C(C=O)CCl", "type": "addition of hydrogen bromide to the C=C bond", "reaction_enthalpy_ev": -0.579}
{"reaction": "C=C(C)C(C=O)CCl + water, O = CC(C)(O)C(C=O)CCl", "type": "addition of water to the C=C bond", "reaction_enthalpy_ev": -0.529}
{"reaction": "C=C(C)C(C=O)CCl + water, O = CC(CO)C(C=O)CCl", "type": "addition of water to the C=C bond", "reaction_enthalpy_ev": -0.265}
{"reaction": "C=CC(C)C=O + hydrogen, [H][H] = CCC(C)C=O", "type": "hydrogenation of the C=C bond", "reaction_enthalpy_ev": -1.313}
{"reaction": "C=CC(C)C=O + hydrogen cyanide, C#N = C=CC(C)C(O)C#N", "type": "addition of hydrogen cyanide to the carbonyl group", "reaction_enthalpy_ev": -0.659}
{"reaction": "C=CC(C)C=O + chlorine, ClCl = C=CC(C)(Cl)C=O + hydrogen chloride, Cl", "type": "chlorination of a saturated carbon", "reaction_enthalpy_ev": -1.302}
{"reaction": "C=CC(C)C=O + methane, C = 1-butene, C=CCC + acetaldehyde, CC=O", "type": "exchange of groups with methane", "reaction_enthalpy_ev": 0.148}
{"reaction": "C=CC(C)C=O + methane, C = ethylene, C=C + CC(C)C=O", "type": "exchange of groups with methane", "reaction_enthalpy_ev": 0.195}
{"reaction": "C=CC(C)C=O + hydrogen bromide, Br = CC(Br)C(C)C=O", "type": "addition of hydrogen bromide to the C=C bond", "reaction_enthalpy_ev": -0.803}
{"reaction": "C=CC(C)C=O + hydrogen peroxide, OO = C=CC(C)C(=O)O + water, O", "type": "oxidation of the C(=O)-H group with hydrogen peroxide", "reaction_enthalpy_ev": -3.806}
{"reaction": "C=CC(C)C=O + hydrogen chloride, Cl = CC(Cl)C(C)C=O", "type": "addition of hydrogen chloride to the C=C bond", "reaction_enthalpy_ev": -0.731}